Conformers of C1CC[C@@]23CC[C@H]2SCS[C@H]3C1 (computed, gas phase, atoms numbered as in the SMILES, hydrogens last, ±0.1 kcal/mol)

conformer	shape	energy above the lowest (kcal/mol)
1	C5 on C4 axial; C7 on C4 equatorial; S10 on C11 axial; C3 on C4 axial; C5 on C4 equatorial; C6 on C7 equatorial; C12 on C11 equatorial	0.00
2	differs in other angles	5.64
3	differs in other angles	6.91